# Conformers, calculated (gas phase, atoms numbered as in the SMILES, hydrogens last, ±0.004 eV)

## CN(c1nccnn1)[C@@H]1CC[C@@H]2CCCCC[C@@H]2CC[C@@H]1N

conformer,shape,ΔE (eV)
1,C1-N2-C3-N4 -5°; C1-N2-C9-C10 39°; C20-C21-N22-H50 42°,0.000
2,C1-N2-C3-N4 176°; C1-N2-C9-C10 41°; C20-C21-N22-H50 45°,0.005
3,C1-N2-C3-N4 175°; C1-N2-C9-C10 40°; C20-C21-N22-H50 172°,0.060
4,C1-N2-C3-N4 9°; C1-N2-C9-C10 75°; C20-C21-N22-H50 -52°,0.101
5,C1-N2-C3-N4 15°; C1-N2-C9-C10 80°; C20-C21-N22-H50 -49°,0.122

## CN(c1nccnn1)[C@@H]1CC[C@@H]2CCCCC[C@@H]2CC[C@H]1N

conformer,shape,ΔE (eV)
1,C1-N2-C3-N4 -14°; C1-N2-C9-C10 64°; C20-C21-N22-H50 -50°,0.000
2,C1-N2-C3-N4 178°; C1-N2-C9-C10 62°; C20-C21-N22-H50 64°,0.021
3,C1-N2-C3-N4 178°; C1-N2-C9-C10 56°; C20-C21-N22-H50 64°,0.024
4,C1-N2-C3-N4 0°; C1-N2-C9-C10 -117°; C20-C21-N22-H50 -170°,0.045

## CN(c1nccnn1)[C@@H]1CC[C@@H]2CCCCC[C@H]2CC[C@@H]1N

conformer,shape,ΔE (eV)
1,C1-N2-C3-N4 -10°; C1-N2-C9-C10 46°; C20-C21-N22-H50 -46°,0.000
2,C1-N2-C3-N4 -7°; C1-N2-C9-C10 46°; C20-C21-N22-H50 -49°,0.004
3,C1-N2-C3-N4 -9°; C1-N2-C9-C10 48°; C20-C21-N22-H50 41°,0.018
4,C1-N2-C3-N4 173°; C1-N2-C9-C10 46°; C20-C21-N22-H50 -49°,0.028
5,C1-N2-C3-N4 174°; C1-N2-C9-C10 42°; C20-C21-N22-H50 169°,0.047

## CN(c1nccnn1)[C@@H]1CC[C@H]2CCCCC[C@@H]2CC[C@@H]1N

conformer,shape,ΔE (eV)
1,C1-N2-C3-N4 -15°; C1-N2-C9-C10 66°; C20-C21-N22-H50 173°,0.000
2,C1-N2-C3-N4 -5°; C1-N2-C9-C10 52°; C20-C21-N22-H50 -66°,0.021
3,C1-N2-C3-N4 168°; C1-N2-C9-C10 67°; C20-C21-N22-H50 174°,0.027
4,C1-N2-C3-N4 -5°; C1-N2-C9-C10 46°; C20-C21-N22-H50 160°,0.033
5,C1-N2-C3-N4 175°; C1-N2-C9-C10 43°; C20-C21-N22-H50 -79°,0.066

## CN(c1nccnn1)c1cccc2ncc3sccc3c12

conformer,shape,ΔE (eV)
1,C1-N2-C3-N4 178°; C1-N2-C9-C10 -81°,0.000
2,C1-N2-C3-N4 -178°; C1-N2-C9-C10 92°,0.016
3,C1-N2-C3-N4 3°; C1-N2-C9-C10 77°,0.046

## CN(c1nccnn1)c1occc1B(O)OP(C)C

conformer,shape,ΔE (eV)
1,C1-N2-C3-N4 -178°; C1-N2-C9-O10 -90°; C12-C13-B14-O15 3°; C13-B14-O15-H27 179°; C13-B14-O16-P17 179°,0.000
2,C1-N2-C3-N4 177°; C1-N2-C9-O10 87°; C12-C13-B14-O15 179°; C13-B14-O15-H27 -180°; C13-B14-O16-P17 -180°,0.107
3,C1-N2-C3-N4 -170°; C1-N2-C9-O10 78°; C12-C13-B14-O15 177°; C13-B14-O15-H27 0°; C13-B14-O16-P17 -172°,0.109
4,C1-N2-C3-N4 -5°; C1-N2-C9-O10 88°; C12-C13-B14-O15 -178°; C13-B14-O15-H27 -179°; C13-B14-O16-P17 179°,0.121
5,C1-N2-C3-N4 -7°; C1-N2-C9-O10 91°; C12-C13-B14-O15 -7°; C13-B14-O15-H27 -2°; C13-B14-O16-P17 174°,0.140